Conformers, calculated (gas phase, atoms numbered as in the SMILES, hydrogens last, ±0.4 kJ/mol)

O=[N+]([O-])c1ccc(CCS)cc1

{"conformer": "1", "shape": "O1-N2-C4-C5 180°; C6-C7-C8-C9 -103°; C7-C8-C9-S10 66°; C8-C9-S10-H19 -65°", "relative_energy_kj_per_mol": 0.0}
{"conformer": "2", "shape": "O1-N2-C4-C5 1°; C6-C7-C8-C9 -89°; C7-C8-C9-S10 -178°; C8-C9-S10-H19 -64°", "relative_energy_kj_per_mol": 2.5}
{"conformer": "3", "shape": "O1-N2-C4-C5 0°; C6-C7-C8-C9 -101°; C7-C8-C9-S10 64°; C8-C9-S10-H19 69°", "relative_energy_kj_per_mol": 3.8}
{"conformer": "4", "shape": "O1-N2-C4-C5 180°; C6-C7-C8-C9 -88°; C7-C8-C9-S10 180°; C8-C9-S10-H19 -179°", "relative_energy_kj_per_mol": 5.0}
{"conformer": "5", "shape": "O1-N2-C4-C5 -180°; C6-C7-C8-C9 -102°; C7-C8-C9-S10 62°; C8-C9-S10-H19 169°", "relative_energy_kj_per_mol": 6.0}

CN(CCCO)c1cc(CNc2c[nH]nn2)ccc1S(C)(=O)=O

{"conformer": "1", "shape": "C1-N2-C3-C4 -160°; N2-C3-C4-C5 -61°; C3-C4-C5-O6 -165°; C4-C5-O6-H33 -153°; C1-N2-C7-C8 -87°", "relative_energy_kj_per_mol": 0.0}
{"conformer": "2", "shape": "C1-N2-C3-C4 -71°; N2-C3-C4-C5 -173°; C3-C4-C5-O6 64°; C4-C5-O6-H33 -177°; C1-N2-C7-C8 -94°", "relative_energy_kj_per_mol": 4.1}
{"conformer": "3", "shape": "C1-N2-C3-C4 -75°; N2-C3-C4-C5 -178°; C3-C4-C5-O6 -63°; C4-C5-O6-H33 -68°; C1-N2-C7-C8 -31°", "relative_energy_kj_per_mol": 5.7}
{"conformer": "4", "shape": "C1-N2-C3-C4 -72°; N2-C3-C4-C5 -175°; C3-C4-C5-O6 -62°; C4-C5-O6-H33 -175°; C1-N2-C7-C8 -94°", "relative_energy_kj_per_mol": 8.1}
{"conformer": "5", "shape": "C1-N2-C3-C4 -173°; N2-C3-C4-C5 -174°; C3-C4-C5-O6 65°; C4-C5-O6-H33 67°; C1-N2-C7-C8 -64°", "relative_energy_kj_per_mol": 11.0}

CC(C)(CC#N)C(N)=O

{"conformer": "1", "shape": "C1-C2-C4-C5 -61°; C1-C2-C7-N8 98°; C2-C7-N8-H18 -179°", "relative_energy_kj_per_mol": 0.0}
{"conformer": "2", "shape": "C1-C2-C4-C5 -58°; C1-C2-C7-N8 -6°; C2-C7-N8-H18 16°", "relative_energy_kj_per_mol": 0.3}
{"conformer": "3", "shape": "C1-C2-C4-C5 61°; C1-C2-C7-N8 -60°; C2-C7-N8-H18 -2°", "relative_energy_kj_per_mol": 0.6}
{"conformer": "4", "shape": "C1-C2-C4-C5 173°; C1-C2-C7-N8 -169°; C2-C7-N8-H18 -14°", "relative_energy_kj_per_mol": 1.6}

CC[C@H]1CCC[C@H](S(C)(=O)=O)N1

{"conformer": "1", "shape": "C1-C2-C3-C4 178°; C6-C7-S8-C9 173°; C2 on C3 axial; S8 on C7 equatorial", "relative_energy_kj_per_mol": 0.0}
{"conformer": "2", "shape": "C1-C2-C3-C4 64°; C6-C7-S8-C9 172°; C2 on C3 axial; S8 on C7 equatorial", "relative_energy_kj_per_mol": 2.2}
{"conformer": "3", "shape": "C1-C2-C3-C4 58°; C6-C7-S8-C9 178°", "relative_energy_kj_per_mol": 12.8}
{"conformer": "4", "shape": "C1-C2-C3-C4 172°; C6-C7-S8-C9 69°", "relative_energy_kj_per_mol": 13.9}
{"conformer": "5", "shape": "C1-C2-C3-C4 61°; C6-C7-S8-C9 69°", "relative_energy_kj_per_mol": 14.4}

CC[C@H]1CCC[C@@H](S(C)(=O)=O)N1

{"conformer": "1", "shape": "C1-C2-C3-C4 178°; C6-C7-S8-C9 60°; C2 on C3 equatorial; S8 on C7 equatorial", "relative_energy_kj_per_mol": 0.0}
{"conformer": "2", "shape": "C1-C2-C3-C4 61°; C6-C7-S8-C9 -172°; C2 on C3 equatorial; S8 on C7 equatorial", "relative_energy_kj_per_mol": 4.0}
{"conformer": "3", "shape": "C1-C2-C3-C4 -65°; C6-C7-S8-C9 -172°; C2 on C3 equatorial; S8 on C7 equatorial", "relative_energy_kj_per_mol": 6.2}
{"conformer": "4", "shape": "C1-C2-C3-C4 178°; C6-C7-S8-C9 -75°; C2 on C3 equatorial; S8 on C7 equatorial", "relative_energy_kj_per_mol": 12.6}
{"conformer": "5", "shape": "C1-C2-C3-C4 66°; C6-C7-S8-C9 -75°; C2 on C3 equatorial; S8 on C7 equatorial", "relative_energy_kj_per_mol": 14.0}

CC(=O)CCOC(=O)/C=C/CO

{"conformer": "1", "shape": "C1-C2-C4-C5 176°; C2-C4-C5-O6 175°; C4-C5-O6-C7 80°; C5-O6-C7-O8 -2°; O6-C7-C9-C10 -178°", "relative_energy_kj_per_mol": 0.0}
{"conformer": "2", "shape": "C1-C2-C4-C5 -176°; C2-C4-C5-O6 -175°; C4-C5-O6-C7 -79°; C5-O6-C7-O8 1°; O6-C7-C9-C10 178°", "relative_energy_kj_per_mol": 0.3}
{"conformer": "3", "shape": "C1-C2-C4-C5 -161°; C2-C4-C5-O6 67°; C4-C5-O6-C7 80°; C5-O6-C7-O8 1°; O6-C7-C9-C10 3°", "relative_energy_kj_per_mol": 1.9}
{"conformer": "4", "shape": "C1-C2-C4-C5 179°; C2-C4-C5-O6 180°; C4-C5-O6-C7 178°; C5-O6-C7-O8 0°; O6-C7-C9-C10 177°", "relative_energy_kj_per_mol": 2.7}
{"conformer": "5", "shape": "C1-C2-C4-C5 -176°; C2-C4-C5-O6 -175°; C4-C5-O6-C7 -79°; C5-O6-C7-O8 2°; O6-C7-C9-C10 -1°", "relative_energy_kj_per_mol": 4.2}